## Electron affinities of radicals, calculated (isolated molecules, 298.15 K, ±0.02 eV)

| radical | anion | electron affinity (eV) |
| --- | --- | --- |
| C=CCOC(=O)[C](N)OC(C)=O | C=CCOC(=O)[C-](N)OC(C)=O | 1.437 |
| [CH2]C(=O)OC(N)C(=O)OCC=C | C=CCOC(=O)C(N)OC([CH2-])=O | 2.061 |